# Computed enthalpies of isomers of C15H29NS (gas phase, 298.15 K, from a machine-learned potential, ±1.1 kJ/mol)

isomer: enthalpy above the lowest of these (kJ/mol)
- C[C@@H](CC1CCCCC1)C(C)(C)[C@H]1CNSC1: 0.0
- C[C@@H](CC1CCCCC1)C(C)(C)[C@@H]1CNSC1: 3.2